A distorted molecule: calculated forces (eV/Å, ±0.009) and positions (Å); atoms in the order of the SMILES, hydrogens last

CC(=O)CCCCC(=O)O

Energy above the relaxed shape: 5.485 eV

22
forces, positions
C -1.772 -3.555 13.643 1.895 -1.337 -1.476
C -5.960 -0.076 -7.999 1.643 -0.166 -0.400
O 1.652 0.114 3.243 1.882 -0.048 0.723
C -0.397 0.324 0.690 0.529 0.733 -1.259
C 2.022 -3.257 1.915 -0.169 1.846 -0.481
C -5.537 6.412 -0.057 -1.279 1.192 0.268
C 4.318 -3.502 -2.281 -1.223 0.410 1.444
C -0.104 -2.620 1.179 -0.987 -1.012 0.931
O 0.552 0.735 3.976 -1.114 -1.452 -0.217
O -0.332 9.622 -1.386 -0.737 -1.821 2.197
H 3.866 1.864 -7.464 2.360 -1.178 -2.261
H -1.536 -0.588 -2.996 2.723 -1.728 -0.590
H 1.798 1.760 -0.271 0.988 -2.080 -1.443
H 0.313 0.438 -0.860 1.184 1.122 -2.009
H 2.322 -0.234 0.750 -0.382 0.226 -1.772
H -0.212 0.910 -0.399 0.553 2.167 0.280
H -0.306 1.743 -1.056 -0.604 2.548 -1.103
H 0.168 -0.877 -1.163 -2.105 0.862 -0.331
H 1.567 -1.107 -0.471 -1.963 2.119 0.645
H 1.750 0.167 0.923 -0.447 0.696 2.080
H -4.050 0.049 2.108 -1.974 0.306 2.080
H -0.127 -8.322 -2.025 -0.757 -2.654 2.024